# Tautomeric equilibria (calculated, isolated molecules, 298.15 K, from a machine-learned potential, ±0.5 kcal/mol)

| tautomer A | tautomer B | ΔH (A to B) (kcal/mol) | ΔG (A to B) (kcal/mol) |
| --- | --- | --- | --- |
| C=C(O)c1cccc(C(=O)OCO)c1 | CC(=O)c1cccc(C(=O)OCO)c1 | -12.1 | -12.5 |
| C#CC1=C(O)OC(CO)C1 | C#CC1CC(CO)OC1=O | -15.7 | -15.6 |